# Calculated bond strengths of NCn1cncn1 (isolated molecules, 298.15 K, ±0.4 kcal/mol)

bond: radicals formed | bond dissociation enthalpy (kcal/mol)
C-H: NCn1cn[c]n1 + hydrogen atom, [H] | 118.4
C-H: NCn1[c]ncn1 + hydrogen atom, [H] | 118.3
N-H: [NH]Cn1cncn1 + hydrogen atom, [H] | 103.5
C-N: [CH2]N + C1=NC=N[N]1 | 92.7
C-H: N[CH]n1cncn1 + hydrogen atom, [H] | 91.0
C-N: amino radical, [NH2] + [CH2]n1cncn1 | 84.2